# Computed dissociation curves (gas phase, molecules kept rigid in the shapes that they have in contact, zero with the same shapes far apart, ±0.4 kJ/mol)

## dimethyl sulfoxide, CS(C)=O and hydrazine, NN, S···N

distance (Å)	energy (kJ/mol)
3.28	-14.3
3.48	-26.1
3.68	-28.8
3.88	-27.2
4.08	-24.1
4.38	-18.9
4.68	-14.5
5.18	-9.3
5.68	-6.2
6.68	-3.1
7.68	-1.8
9.68	-0.8

## C[P@@H][N+](=O)[O-] and methylamine, CN, P···N

distance (Å)	energy (kJ/mol)
2.39	-16.3
2.59	-26.0
2.79	-28.2
2.99	-26.9
3.19	-24.1
3.49	-19.4
3.79	-15.0
4.29	-9.8
4.79	-6.5
5.79	-3.2
6.79	-1.7
8.79	-0.7

## O=C(O)OCF and hydrogen chloride, Cl, O···Cl

distance (Å)	energy (kJ/mol)
2.82	-7.2
3.02	-19.2
3.22	-21.8
3.42	-20.4
3.62	-17.5
3.92	-13.1
4.22	-9.5
4.72	-5.6
5.22	-3.4
6.22	-1.5
7.22	-0.7
9.22	-0.3

## C#C[C@@H](C)F and water, O, C···O

distance (Å)	energy (kJ/mol)
2.75	-5.6
2.95	-17.1
3.15	-19.6
3.35	-18.3
3.55	-15.8
3.85	-11.9
4.15	-8.8
4.65	-5.4
5.15	-3.5
6.15	-1.6
7.15	-0.9
9.15	-0.4